Bonds broken and formed, computed (gas phase, 298.15 K, bond dissociation enthalpies in kcal/mol, machine-learned potential, ±0.5 kcal/mol)

C=C(O)Cc1ccco1 + BrBr -> BrCc1ccco1 + C=C(O)Br
Broken: C-C in C=C(O)Cc1ccco1 85.9, Br-Br in BrBr 46.0
Formed: C-Br in BrCc1ccco1 54.5, C-Br in C=C(O)Br 78.3
ΔH = 131.9 - 132.8 = -0.9 kcal/mol

C=CC=C(O)CC1CC1 + C -> CO + C=CC=CCC1CC1
Broken: O-C in C=CC=C(O)CC1CC1 109.8, C-H in C 104.7
Formed: O-C in CO 91.8, C-H in C=CC=CCC1CC1 108.8
ΔH = 214.5 - 200.6 = 13.9 kcal/mol